Calculated tautomeric equilibria (gas phase, 298.15 K, from a machine-learned potential, ±0.7 kcal/mol)

tautomer A: tautomer B | ΔH (A to B) (kcal/mol) | ΔG (A to B) (kcal/mol)
CSC1=NC=CC(=Cc2ccccc2)N1: CSc1nccc(Cc2ccccc2)n1 | -13.3 | -13.0
CSC1=NC(=Cc2ccccc2)C=CN1: CSc1nccc(Cc2ccccc2)n1 | -14.3 | -13.8